**Conformers, calculated (isolated molecules, atoms numbered as in the SMILES, hydrogens last, from a machine-learned potential, ±0.1 kcal/mol)**

**NS(=O)(=O)[C@@H]1CCCNCN1**

| conformer | shape | ΔE (kcal/mol) |
| --- | --- | --- |
| 1 | H12-N1-S2-O3 27°; N1-S2-C5-C6 -174° | 0.00 |
| 2 | H12-N1-S2-O3 26°; N1-S2-C5-C6 -175° | 0.60 |
| 3 | H12-N1-S2-O3 -16°; N1-S2-C5-C6 70° | 1.06 |
| 4 | H12-N1-S2-O3 114°; N1-S2-C5-C6 74° | 1.45 |
| 5 | H12-N1-S2-O3 -146°; N1-S2-C5-C6 56° | 1.95 |

**CC#CCC(=O)SC**

| conformer | shape | ΔE (kcal/mol) |
| --- | --- | --- |
| 1 | C3-C4-C5-O6 95°; C4-C5-S7-C8 177° | 0.00 |
| 2 | C3-C4-C5-O6 96°; C4-C5-S7-C8 178° | 0.00 |
| 3 | C3-C4-C5-O6 -1°; C4-C5-S7-C8 180° | 0.12 |

**O=C1N[C@@H](Cl)[C@@H]1c1ccc(F)cc1**

| conformer | shape | ΔE (kcal/mol) |
| --- | --- | --- |
| 1 | C4-C6-C7-C8 -131° | 0.00 |
| 2 | C4-C6-C7-C8 -55° | 0.12 |

**CC(C)(C)NCN(N)[C@@H]1CCCC[C@@H]([C@H](N)NN)C1**

| conformer | shape | ΔE (kcal/mol) |
| --- | --- | --- |
| 1 | C1-C2-N5-C6 72°; C2-N5-C6-N7 -172°; N5-C6-N7-N8 67°; C6-N7-N8-H32 48°; C6-N7-C9-C10 -59° | 0.00 |
| 2 | C1-C2-N5-C6 73°; C2-N5-C6-N7 -169°; N5-C6-N7-N8 -64°; C6-N7-N8-H32 -147°; C6-N7-C9-C10 171° | 1.15 |
| 3 | C1-C2-N5-C6 163°; C2-N5-C6-N7 57°; N5-C6-N7-N8 69°; C6-N7-N8-H32 36°; C6-N7-C9-C10 -61° | 2.69 |
| 4 | C1-C2-N5-C6 50°; C2-N5-C6-N7 171°; N5-C6-N7-N8 -65°; C6-N7-N8-H32 43°; C6-N7-C9-C10 -63°; hydrogen bond N8-H···N5 2.16 Å; hydrogen bond N18-H···N16 2.28 Å | 5.38 |
| 5 | C1-C2-N5-C6 168°; C2-N5-C6-N7 175°; N5-C6-N7-N8 -73°; C6-N7-N8-H32 146°; C6-N7-C9-C10 -166° | 6.45 |

**CC(C)(C)NCN(N)[C@@H]1CCCC[C@H]([C@H](N)NN)C1**

| conformer | shape | ΔE (kcal/mol) |
| --- | --- | --- |
| 1 | C1-C2-N5-C6 66°; C2-N5-C6-N7 79°; N5-C6-N7-N8 63°; C6-N7-N8-H32 -161°; C6-N7-C9-C10 -172° | 0.00 |
| 2 | C1-C2-N5-C6 64°; C2-N5-C6-N7 -160°; N5-C6-N7-N8 72°; C6-N7-N8-H32 -156°; C6-N7-C9-C10 -63° | 0.34 |
| 3 | C1-C2-N5-C6 70°; C2-N5-C6-N7 -176°; N5-C6-N7-N8 70°; C6-N7-N8-H32 -156°; C6-N7-C9-C10 -56°; hydrogen bond N8-H···N5 2.27 Å | 1.18 |
| 4 | C1-C2-N5-C6 -72°; C2-N5-C6-N7 162°; N5-C6-N7-N8 -59°; C6-N7-N8-H32 34°; C6-N7-C9-C10 174° | 1.29 |
| 5 | C1-C2-N5-C6 70°; C2-N5-C6-N7 -88°; N5-C6-N7-N8 -67°; C6-N7-N8-H32 68°; C6-N7-C9-C10 64° | 1.69 |

**FC(F)(F)/C=C\c1cccc([SiH3])c1**

| conformer | shape | ΔE (kcal/mol) |
| --- | --- | --- |
| 1 | F1-C2-C5-C6 36°; C5-C6-C7-C8 36° | 0.00 |
| 2 | F1-C2-C5-C6 -156°; C5-C6-C7-C8 -36° | 0.04 |
| 3 | F1-C2-C5-C6 86°; C5-C6-C7-C8 145° | 0.05 |